Conformers (calculated, isolated molecules, atoms numbered as in the SMILES, hydrogens last, ±0.4 kJ/mol)

NC(=O)[C@H]1NCC[C@@H]2[C@H]1N[C@H]2/N=C\c1ccnnn1:

{"conformer": "1", "shape": "H20-N1-C2-O3 178°; N1-C2-C4-N5 26°; N10-C11-N12-C13 -175°; N12-C13-C14-C15 167°", "delta_e_kj_per_mol": 0.00}
{"conformer": "2", "shape": "H20-N1-C2-O3 179°; N1-C2-C4-N5 27°; N10-C11-N12-C13 -92°; N12-C13-C14-C15 27°", "delta_e_kj_per_mol": 3.59}
{"conformer": "3", "shape": "H20-N1-C2-O3 6°; N1-C2-C4-N5 8°; N10-C11-N12-C13 -169°; N12-C13-C14-C15 162°", "delta_e_kj_per_mol": 8.28}
{"conformer": "4", "shape": "H20-N1-C2-O3 2°; N1-C2-C4-N5 26°; N10-C11-N12-C13 -99°; N12-C13-C14-C15 -147°", "delta_e_kj_per_mol": 10.46}

C=C[C@H](CC)C[C@H](C=C)c1ccccc1:

{"conformer": "1", "shape": "C1-C2-C3-C4 -122°; C2-C3-C4-C5 62°; C2-C3-C6-C7 -174°; C3-C6-C7-C8 179°; C6-C7-C8-C9 -1°", "delta_e_kj_per_mol": 0.00}
{"conformer": "2", "shape": "C1-C2-C3-C4 -123°; C2-C3-C4-C5 62°; C2-C3-C6-C7 -177°; C3-C6-C7-C8 -180°; C6-C7-C8-C9 -129°", "delta_e_kj_per_mol": 0.03}
{"conformer": "3", "shape": "C1-C2-C3-C4 -116°; C2-C3-C4-C5 172°; C2-C3-C6-C7 -64°; C3-C6-C7-C8 -66°; C6-C7-C8-C9 117°", "delta_e_kj_per_mol": 1.08}
{"conformer": "4", "shape": "C1-C2-C3-C4 -115°; C2-C3-C4-C5 -68°; C2-C3-C6-C7 -179°; C3-C6-C7-C8 179°; C6-C7-C8-C9 114°", "delta_e_kj_per_mol": 3.17}
{"conformer": "5", "shape": "C1-C2-C3-C4 117°; C2-C3-C4-C5 -68°; C2-C3-C6-C7 -73°; C3-C6-C7-C8 -69°; C6-C7-C8-C9 115°", "delta_e_kj_per_mol": 5.04}

C=CCOC(=O)CC(N)=O:

{"conformer": "1", "shape": "C1-C2-C3-O4 -117°; C2-C3-O4-C5 -81°; C3-O4-C5-O6 1°; O4-C5-C7-C8 -148°; C5-C7-C8-N9 -33°; hydrogen bond N9-H···O6 2.00 Å", "delta_e_kj_per_mol": 0.00}
{"conformer": "2", "shape": "C1-C2-C3-O4 125°; C2-C3-O4-C5 175°; C3-O4-C5-O6 2°; O4-C5-C7-C8 -151°; C5-C7-C8-N9 -29°; hydrogen bond N9-H···O6 1.99 Å", "delta_e_kj_per_mol": 0.43}
{"conformer": "3", "shape": "C1-C2-C3-O4 0°; C2-C3-O4-C5 179°; C3-O4-C5-O6 1°; O4-C5-C7-C8 -145°; C5-C7-C8-N9 -31°; hydrogen bond N9-H···O6 2.00 Å", "delta_e_kj_per_mol": 0.72}
{"conformer": "4", "shape": "C1-C2-C3-O4 117°; C2-C3-O4-C5 -86°; C3-O4-C5-O6 -2°; O4-C5-C7-C8 -169°; C5-C7-C8-N9 -14°; hydrogen bond N9-H···O6 1.95 Å", "delta_e_kj_per_mol": 1.35}

C=C[C@H](CN)O/C=C/CF:

{"conformer": "1", "shape": "C1-C2-C3-C4 -103°; C2-C3-C4-N5 65°; C3-C4-N5-H17 64°; C2-C3-O6-C7 -77°; C3-O6-C7-C8 2°", "delta_e_kj_per_mol": 0.00}
{"conformer": "2", "shape": "C1-C2-C3-C4 -118°; C2-C3-C4-N5 177°; C3-C4-N5-H17 -179°; C2-C3-O6-C7 -75°; C3-O6-C7-C8 171°", "delta_e_kj_per_mol": 0.75}
{"conformer": "3", "shape": "C1-C2-C3-C4 -115°; C2-C3-C4-N5 -179°; C3-C4-N5-H17 -63°; C2-C3-O6-C7 -69°; C3-O6-C7-C8 -179°", "delta_e_kj_per_mol": 1.15}
{"conformer": "4", "shape": "C1-C2-C3-C4 -113°; C2-C3-C4-N5 -59°; C3-C4-N5-H17 176°; C2-C3-O6-C7 -75°; C3-O6-C7-C8 -1°", "delta_e_kj_per_mol": 1.44}
{"conformer": "5", "shape": "C1-C2-C3-C4 -17°; C2-C3-C4-N5 177°; C3-C4-N5-H17 -178°; C2-C3-O6-C7 -79°; C3-O6-C7-C8 0°", "delta_e_kj_per_mol": 3.51}

C=C[C@H](CN)O/C=C\CF:

{"conformer": "1", "shape": "C1-C2-C3-C4 111°; C2-C3-C4-N5 176°; C3-C4-N5-H17 -64°; C2-C3-O6-C7 -78°; C3-O6-C7-C8 179°", "delta_e_kj_per_mol": 0.00}
{"conformer": "2", "shape": "C1-C2-C3-C4 -117°; C2-C3-C4-N5 180°; C3-C4-N5-H17 -64°; C2-C3-O6-C7 -70°; C3-O6-C7-C8 168°", "delta_e_kj_per_mol": 0.37}
{"conformer": "3", "shape": "C1-C2-C3-C4 -111°; C2-C3-C4-N5 67°; C3-C4-N5-H17 174°; C2-C3-O6-C7 -67°; C3-O6-C7-C8 172°", "delta_e_kj_per_mol": 2.38}
{"conformer": "4", "shape": "C1-C2-C3-C4 -111°; C2-C3-C4-N5 180°; C3-C4-N5-H17 73°; C2-C3-O6-C7 -144°; C3-O6-C7-C8 -164°", "delta_e_kj_per_mol": 3.43}
{"conformer": "5", "shape": "C1-C2-C3-C4 118°; C2-C3-C4-N5 -64°; C3-C4-N5-H17 -59°; C2-C3-O6-C7 -163°; C3-O6-C7-C8 -166°", "delta_e_kj_per_mol": 3.61}

C=C[C@H]1CCC[C@H](Br)N1:

{"conformer": "1", "shape": "C1-C2-C3-C4 117°; C2 on C3 equatorial; Br8 on C7 axial", "delta_e_kj_per_mol": 0.00}
{"conformer": "2", "shape": "C1-C2-C3-C4 -110°; C2 on C3 equatorial; Br8 on C7 axial", "delta_e_kj_per_mol": 1.80}
{"conformer": "3", "shape": "C1-C2-C3-C4 6°; C2 on C3 equatorial; Br8 on C7 axial", "delta_e_kj_per_mol": 7.02}
{"conformer": "4", "shape": "C1-C2-C3-C4 -110°", "delta_e_kj_per_mol": 25.73}
{"conformer": "5", "shape": "C1-C2-C3-C4 -135°; C2 on C3 axial; Br8 on C7 equatorial", "delta_e_kj_per_mol": 32.55}